## Computed conformers (isolated molecules, atoms numbered as in the SMILES, hydrogens last, ±0.1 kcal/mol)

### C#C[C@@H]1CC[C@@H](SC(=C)[C@]2(/C=N\O)CCCc3cnoc3C2)C1

conformer: shape | relative energy (kcal/mol)
1: C5-C6-S7-C8 171°; C6-S7-C8-C9 27°; S7-C8-C10-C11 -74°; C8-C10-C11-N12 175°; C11-N12-O13-H34 -180° | 0.00
2: C5-C6-S7-C8 -64°; C6-S7-C8-C9 -13°; S7-C8-C10-C11 168°; C8-C10-C11-N12 83°; C11-N12-O13-H34 173° | 0.58
3: C5-C6-S7-C8 177°; C6-S7-C8-C9 18°; S7-C8-C10-C11 -175°; C8-C10-C11-N12 75°; C11-N12-O13-H34 174° | 0.86
4: C5-C6-S7-C8 -67°; C6-S7-C8-C9 -6°; S7-C8-C10-C11 166°; C8-C10-C11-N12 -68°; C11-N12-O13-H34 180° | 1.89
5: C5-C6-S7-C8 74°; C6-S7-C8-C9 -11°; S7-C8-C10-C11 176°; C8-C10-C11-N12 -73°; C11-N12-O13-H34 -180° | 1.93

### C#C[C@@H]1CC[C@H](SC(=C)[C@@]2(/C=N/O)CCCc3cnoc3C2)C1

1: C5-C6-S7-C8 -176°; C6-S7-C8-C9 -20°; S7-C8-C10-C11 162°; C8-C10-C11-N12 101°; C11-N12-O13-H34 -177° | 0.00
2: C5-C6-S7-C8 171°; C6-S7-C8-C9 -11°; S7-C8-C10-C11 43°; C8-C10-C11-N12 -114°; C11-N12-O13-H34 180° | 0.23
3: C5-C6-S7-C8 -176°; C6-S7-C8-C9 -29°; S7-C8-C10-C11 36°; C8-C10-C11-N12 71°; C11-N12-O13-H34 178° | 0.35
4: C5-C6-S7-C8 171°; C6-S7-C8-C9 83°; S7-C8-C10-C11 172°; C8-C10-C11-N12 115°; C11-N12-O13-H34 180° | 1.47
5: C5-C6-S7-C8 169°; C6-S7-C8-C9 84°; S7-C8-C10-C11 172°; C8-C10-C11-N12 97°; C11-N12-O13-H34 -178° | 2.36

### C=C(CO)Sc1c(NN)nsc1OC(F)(F)F

1: C1-C2-C3-O4 119°; C2-C3-O4-H22 -58°; C1-C2-S5-C6 137°; C2-S5-C6-C7 95°; C6-C7-N8-N9 -171°; hydrogen bond N8-H···O4 2.10 Å | 0.00
2: C1-C2-C3-O4 114°; C2-C3-O4-H22 -39°; C1-C2-S5-C6 -141°; C2-S5-C6-C7 63°; C6-C7-N8-N9 165° | 1.56
3: C1-C2-C3-O4 -10°; C2-C3-O4-H22 -70°; C1-C2-S5-C6 128°; C2-S5-C6-C7 99°; C6-C7-N8-N9 166° | 1.60
4: C1-C2-C3-O4 117°; C2-C3-O4-H22 -56°; C1-C2-S5-C6 139°; C2-S5-C6-C7 93°; C6-C7-N8-N9 -171°; hydrogen bond N8-H···O4 2.05 Å | 1.67
5: C1-C2-C3-O4 0°; C2-C3-O4-H22 71°; C1-C2-S5-C6 131°; C2-S5-C6-C7 99°; C6-C7-N8-N9 166° | 1.92

### C=CC[C@@H](C=O)CCN

1: C1-C2-C3-C4 -115°; C2-C3-C4-C5 62°; C3-C4-C5-O6 70°; C3-C4-C7-C8 166°; C4-C7-C8-N9 52° | 0.00
2: C1-C2-C3-C4 -124°; C2-C3-C4-C5 -70°; C3-C4-C5-O6 128°; C3-C4-C7-C8 59°; C4-C7-C8-N9 55° | 0.31
3: C1-C2-C3-C4 114°; C2-C3-C4-C5 69°; C3-C4-C5-O6 3°; C3-C4-C7-C8 -55°; C4-C7-C8-N9 -63° | 0.78
4: C1-C2-C3-C4 118°; C2-C3-C4-C5 65°; C3-C4-C5-O6 -136°; C3-C4-C7-C8 -178°; C4-C7-C8-N9 -55° | 0.81
5: C1-C2-C3-C4 121°; C2-C3-C4-C5 177°; C3-C4-C5-O6 0°; C3-C4-C7-C8 -59°; C4-C7-C8-N9 -174° | 1.16

### CC#C/C=C/C=C/Br

conformer: shape; relative energy (kcal/mol)
1: C4-C5-C6-C7 -180°; 0.00
2: C4-C5-C6-C7 33°; 3.14

### CC#C/C=C/C=C\Br

1: C4-C5-C6-C7 180°; 0.00
2: C4-C5-C6-C7 19°; 4.08